**Calculated geometry (isolated molecules, Å, at the energy minimum)**

21
C10H8ClNO
H 0.480 0.818 4.328
C 0.475 0.526 3.290
H 1.333 -1.656 -0.852
H -0.936 1.982 2.629
H -1.664 -1.692 -3.050
H -1.666 2.148 0.218
C -0.294 1.156 2.353
C 0.605 -0.359 0.694
N 1.371 -0.986 1.636
C -1.014 1.320 -0.025
C -0.067 -0.228 -1.629
O -1.267 -1.009 -3.594
C 1.290 -0.545 2.853
H -1.513 1.304 -2.098
C 0.010 -0.707 -3.052
C 0.676 -0.823 -0.640
H 0.681 -1.567 -3.115
Cl 2.264 -1.340 4.049
C -0.924 0.856 -1.310
C -0.250 0.723 1.007
H 0.413 0.078 -3.691

Structure: OCc1ccc2ccc(Cl)nc2c1

22
C7H13OP
H 3.790 1.566 0.168
H 2.313 2.143 0.964
C -2.836 -0.830 0.590
C -1.556 -1.048 0.781
H 1.988 0.854 -1.989
P 2.113 -0.186 0.197
C -2.567 -0.486 -1.702
H -2.032 -1.429 -1.831
H 0.700 1.479 -0.936
C 0.709 -0.221 1.405
H -1.840 0.316 -1.562
H 3.431 1.057 1.816
H 0.076 -2.301 1.018
O -3.448 -0.557 -0.597
H 1.150 -0.442 2.381
C 1.254 0.585 -1.230
H -3.546 -0.854 1.404
C 2.986 1.291 0.849
H 0.228 0.758 1.460
H 0.563 -0.133 -1.669
C -0.295 -1.280 1.056
H -3.181 -0.283 -2.573

Structure: COC=C=CCP(C)C

11
C4H2N4O
N 1.310 -1.968 -0.394
N 2.086 -0.890 -0.335
H -2.663 1.552 0.486
N -1.871 -0.384 0.147
O -0.600 1.491 0.258
C -1.834 0.889 0.310
C 1.588 0.335 -0.124
C 0.230 0.442 0.032
C -0.529 -0.712 -0.038
H 2.290 1.155 -0.092
N -0.007 -1.912 -0.249

Structure: c1nc2nnncc2o1

15
C4H7F2NO
H -0.543 -0.810 1.874
H 0.755 -1.445 -0.845
N -1.402 -0.069 -0.004
H -0.426 0.335 -1.913
F 0.100 -2.832 0.435
C 0.599 -1.584 0.219
C 0.493 1.447 -0.657
C -0.315 -0.580 0.841
H -2.252 0.039 0.531
H 1.531 1.539 -0.338
H -0.592 1.534 1.247
F 1.805 -1.530 0.850
H 0.113 2.452 -0.864
O 0.478 0.660 -1.827
C -0.344 0.845 0.449

Structure: OC[C@H]1N[C@H]1C(F)F

15
C4H7F2NO
H -2.244 0.945 0.576
F 1.783 -1.271 -2.101
H -0.959 -1.201 1.814
O -1.772 -0.788 1.499
F 1.941 0.814 -1.473
C -0.137 0.592 0.390
H 0.248 1.580 0.170
H 0.466 0.123 -2.614
C 1.052 -0.180 -1.748
H -1.320 1.151 2.068
C 0.219 -0.489 -0.547
H -0.471 -1.309 -0.689
N 0.839 -0.434 0.781
H 1.782 -0.070 0.707
C -1.427 0.536 1.168

Structure: OC[C@H]1N[C@@H]1C(F)F

26
C11H10FNO3
C 1.045 -1.849 2.163
C -0.841 0.931 -1.692
H -2.024 -0.841 1.226
H 1.513 -1.340 -1.129
C -1.107 -0.557 -1.282
H 1.240 3.443 0.469
H -0.486 -1.795 -3.072
C 1.006 -1.393 -0.176
C -0.228 0.356 -2.982
H -2.168 -0.777 -1.177
N -0.563 -0.913 -2.594
C -0.292 -1.517 2.287
O 0.308 0.806 -3.956
H 2.755 -2.068 0.903
H 0.199 3.283 1.913
C -0.418 2.120 0.253
F 1.719 -2.238 3.257
H 1.316 1.982 1.446
C 0.651 2.762 1.077
C -0.982 -1.120 1.148
H -1.750 1.508 -1.844
O -1.577 2.002 0.553
C -0.343 -1.055 -0.090
C 1.711 -1.798 0.953
H -0.773 -1.571 3.252
O 0.090 1.639 -0.908

Structure: CC(=O)O[C@H]1C(=O)N[C@H]1c1ccc(F)cc1